## Geometry (computed, isolated molecules, Å, at the energy minimum)

22
C7H10ClNO3
O 0.40 3.31 -1.52
O 1.20 0.73 -1.85
H -2.69 -1.84 1.50
H -2.80 -2.69 -0.04
N 0.51 0.70 -0.60
H 1.38 2.63 2.07
C 1.21 1.71 1.53
C 0.90 1.77 0.23
H -0.78 -1.24 -1.67
H -0.50 -2.88 0.91
H 0.48 -2.47 -1.33
C -2.34 -1.85 0.47
C 0.61 -0.63 -0.11
O -0.18 -0.82 1.03
Cl 2.34 -1.11 0.23
C -0.84 -1.98 0.42
C -0.13 -1.69 -0.91
H 1.08 3.94 0.27
H 0.73 1.44 -2.31
C 0.79 3.11 -0.39
H -2.65 -0.92 -0.01
H 1.28 0.78 2.08
SMILES: C=C(C=O)N(O)[C@]1(Cl)C[C@H](C)O1

22
C7H10ClNO3
H -2.01 -1.93 -2.08
C -0.44 2.51 0.51
O 2.45 1.74 2.42
H 0.97 -2.10 0.22
H 1.62 -0.13 2.47
C -1.04 -1.83 -2.55
H -0.75 -2.57 0.04
H -1.23 2.14 -0.12
O 0.71 -0.33 2.25
C 1.52 2.34 1.92
O -0.51 0.05 -1.07
C -0.00 -1.81 -0.16
H -0.70 -2.82 -2.86
Cl -2.05 -0.33 1.07
C 0.45 1.71 1.13
N 0.57 0.31 0.98
C -0.42 -0.40 0.25
H -0.33 3.57 0.64
C -0.05 -1.24 -1.59
H 1.43 3.43 2.02
H -1.13 -1.20 -3.43
H 0.93 -1.11 -2.04
SMILES: C=C(C=O)N(O)[C@]1(Cl)C[C@@H](C)O1

31
C13H14O4
C -0.42 2.12 -0.20
O -0.47 -1.57 -0.28
C 0.90 2.33 -0.59
H 1.28 3.34 -0.67
C -1.33 3.28 0.09
C 3.29 -1.44 -0.63
C 2.09 -1.21 -1.18
O -3.35 -1.33 1.76
H -0.40 -0.84 2.34
H -2.16 2.95 0.72
C -2.20 -1.56 1.47
C 1.23 -0.07 -0.82
H -1.77 3.65 -0.84
H 2.72 1.40 -1.23
H -1.93 0.67 0.23
H -1.52 -1.61 3.49
C 1.71 1.24 -0.90
H 3.89 -2.27 -0.96
C -1.10 -1.66 2.49
C -0.09 -0.27 -0.41
H -0.54 -2.58 2.36
H -2.50 -1.26 -0.63
C -0.91 0.81 -0.10
O 0.68 -1.96 -2.96
H -0.28 4.11 1.49
O -0.66 4.39 0.65
H -1.98 -2.89 -0.17
C 1.65 -2.13 -2.26
H 3.68 -0.80 0.15
C -1.83 -1.82 0.02
H 2.31 -3.00 -2.41
SMILES: C=C(C=O)c1ccc(CO)cc1OCC(C)=O

12
C4H3N3O2
N -2.77 1.06 -0.17
H 1.70 -1.55 -1.32
H -0.03 -1.23 -1.95
H 1.36 0.53 1.75
N -1.02 1.14 1.13
N -2.32 1.53 0.89
O -1.74 0.26 -0.75
C 1.61 -0.11 0.89
C -0.74 0.38 0.11
O 2.70 -0.62 0.77
C 0.53 -0.30 -0.13
C 0.73 -1.07 -1.20
SMILES: C=C(C=O)c1nnno1

26
C9H8N6O3
C 1.12 -1.65 2.04
O -0.37 -2.68 -0.14
H -1.75 -1.11 -3.10
N 1.72 0.81 1.92
H -0.95 0.52 -3.47
H -0.64 -0.29 2.06
N 2.32 -0.63 -1.21
C -0.05 -0.96 1.45
H -2.44 -0.29 0.34
N -0.40 2.88 0.39
C 1.36 -0.44 1.19
N 0.42 3.09 -0.67
H 1.39 -2.60 1.59
C -0.74 -1.61 0.28
N -1.09 1.80 0.25
C 0.21 2.08 -1.48
N -0.72 1.26 -0.94
H 0.72 1.88 -2.41
O 2.49 1.57 1.35
C 1.94 -0.53 -0.12
C -1.33 0.08 -1.44
H 1.30 -1.51 3.10
H -2.51 -1.58 -0.88
O 1.24 0.95 3.02
C -1.87 -0.85 -0.39
C -1.34 -0.18 -2.74
SMILES: C=C(CC(=O)[C@H]1C[C@]1(C#N)[N+](=O)[O-])n1cnnn1

22
C7H7F3N4O
H 0.87 -0.18 0.37
C -0.99 -1.05 -1.15
C -0.79 -1.90 0.07
F -3.03 -2.10 0.74
H 0.91 -2.93 -0.58
C 2.20 2.19 0.84
C -0.48 0.39 -1.06
N 0.56 0.58 -0.20
C 1.18 1.81 -0.00
H -2.04 -0.97 -1.42
O -0.95 1.27 -1.75
C -1.82 -1.71 1.15
F -1.53 -2.39 2.26
H 0.30 -3.36 1.12
F -1.92 -0.41 1.49
N 1.62 3.97 -0.26
N 0.85 2.94 -0.66
C 0.19 -2.78 0.22
N 2.44 3.51 0.64
H 2.76 1.60 1.55
H 0.13 3.03 -1.36
H -0.47 -1.50 -2.00
SMILES: C=C(CC(=O)Nc1cnn[nH]1)C(F)(F)F